Enthalpies of homolysis (computed, isolated molecules, 298.15 K, from a machine-learned potential, ±2 kJ/mol):

**CC(=O)Oc1cccc(C(=O)OCBr)c1**

| bond | radicals formed | enthalpy of homolysis (kJ/mol) |
| --- | --- | --- |
| C-Br | [CH2]OC(=O)c1cccc(OC(C)=O)c1 + bromine atom, [Br] | 284 |
| C-O | acetyl radical, C[C]=O + [O]c1cccc(C(=O)OCBr)c1 | 327 |
| C-O | CC(=O)Oc1cccc(C([O])=O)c1 + [CH2]Br | 364 |
| C-C | methyl radical, [CH3] + O=[C]Oc1cccc(C(=O)OCBr)c1 | 400 |
| C-O | CC(=O)Oc1cccc([C]=O)c1 + [O]CBr | 406 |
| C-H | [CH2]C(=O)Oc1cccc(C(=O)OCBr)c1 + hydrogen atom, [H] | 412 |
| C-H | CC(=O)Oc1cccc(C(=O)O[CH]Br)c1 + hydrogen atom, [H] | 415 |
| C-O | CC([O])=O + O=C(OCBr)c1c[c]ccc1 | 419 |
| C-C | CC(=O)Oc1c[c]ccc1 + O=[C]OCBr | 455 |
| C-H | CC(=O)Oc1c[c]cc(C(=O)OCBr)c1 + hydrogen atom, [H] | 474 |
| C-H | CC(=O)Oc1[c]ccc(C(=O)OCBr)c1 + hydrogen atom, [H] | 476 |
| C-H | CC(=O)Oc1cc[c]c(C(=O)OCBr)c1 + hydrogen atom, [H] | 479 |
| C-H | CC(=O)Oc1[c]c(C(=O)OCBr)ccc1 + hydrogen atom, [H] | 490 |

**CC(=O)NCC(=N)C(N)=O**

| bond | radicals formed | enthalpy of homolysis (kJ/mol) |
| --- | --- | --- |
| C-H | CC(=O)N[CH]C(=N)C(N)=O + hydrogen atom, [H] | 344 |
| C-N | CC([NH])=O + [CH2]C(=N)C(N)=O | 363 |
| C-C | CC(=O)NC[C]=N + N[C]=O | 371 |
| C-C | [CH2]NC(C)=O + N=[C]C(N)=O | 372 |
| C-C | methyl radical, [CH3] + N=C(CN[C]=O)C(N)=O | 374 |
| N-H | CC(=O)NCC(=[N])C(N)=O + hydrogen atom, [H] | 390 |
| C-N | acetyl radical, C[C]=O + [NH]CC(=N)C(N)=O | 400 |
| C-H | [CH2]C(=O)NCC(=N)C(N)=O + hydrogen atom, [H] | 413 |
| C-N | CC(=O)NCC(=N)[C]=O + amino radical, [NH2] | 436 |
| N-H | CC(=O)[N]CC(=N)C(N)=O + hydrogen atom, [H] | 457 |
| N-H | CC(=O)NCC(=N)C([NH])=O + hydrogen atom, [H] | 485 |